Calculated bond lengths and angles (gas phase, atoms numbered as in the SMILES, hydrogens last):

CNCNc1c([C@H](O)c2cccc(S)c2/C=N/O)sc(C#N)c1C

bond: length (Å)
- C1-N2: 1.454
- N2-C3: 1.445
- C3-N4: 1.467
- N4-C5: 1.399
- C5:C6: 1.381
- C6-C7: 1.511
- C7-O8: 1.421
- C7-C9: 1.518
- C9:C10: 1.392
- C10:C11: 1.388
- C11:C12: 1.385
- C12:C13: 1.393
- C13-S14: 1.773
- C13:C15: 1.408
- C15-C16: 1.470
- C16=N17: 1.277
- N17-O18: 1.394
- C6:S19: 1.717
- S19:C20: 1.717
- C20-C21: 1.418
- C21#N22: 1.160
- C20:C23: 1.375
- C23-C24: 1.495
- C23:C5: 1.432
- C15:C9: 1.411

angle: value (degrees)
- C1-N2-C3: 115.2
- N2-C3-N4: 118.2
- C3-N4-C5: 121.0
- N4-C5-C6: 123.1
- N4-C5-C23: 124.0
- C6-C5-C23: 112.6
- C5-C6-C7: 125.4
- C5-C6-S19: 112.1
- C7-C6-S19: 122.3
- C6-C7-O8: 112.2
- C6-C7-C9: 113.8
- O8-C7-C9: 113.0
- C7-C9-C10: 116.7
- C7-C9-C15: 124.3

CNCNc1c([C@H](O)c2cccc(S)c2/C=N\O)sc(C#N)c1C

bond: length (Å)
- C1-N2: 1.458
- N2-C3: 1.455
- C3-N4: 1.449
- N4-C5: 1.404
- C5:C6: 1.379
- C6-C7: 1.509
- C7-O8: 1.415
- C7-C9: 1.517
- C9:C10: 1.392
- C10:C11: 1.390
- C11:C12: 1.385
- C12:C13: 1.396
- C13-S14: 1.766
- C13:C15: 1.402
- C15-C16: 1.486
- C16=N17: 1.277
- N17-O18: 1.414
- C6:S19: 1.713
- S19:C20: 1.717
- C20-C21: 1.418
- C21#N22: 1.160
- C20:C23: 1.376
- C23-C24: 1.494
- C23:C5: 1.431
- C15:C9: 1.403

angle: value (degrees)
- C1-N2-C3: 111.5
- N2-C3-N4: 113.8
- C3-N4-C5: 120.0
- N4-C5-C6: 123.6
- N4-C5-C23: 123.8
- C6-C5-C23: 112.3
- C5-C6-C7: 128.9
- C5-C6-S19: 112.6
- C7-C6-S19: 118.4
- C6-C7-O8: 110.9
- C6-C7-C9: 112.7
- O8-C7-C9: 111.8
- C7-C9-C10: 118.6
- C7-C9-C15: 121.7